**Computed proton affinities (isolated molecules, 298.15 K, machine-learned potential, ±2 kJ/mol)**

**CC(N)C(=O)NCC=O**

| ion formed | atom | proton affinity (kJ/mol) |
| --- | --- | --- |
| CC([NH3+])C(=O)NCC=O | N | 930.8 |
| CC(N)C(=[OH+])NCC=O | O | 923.8 |

**CSCC=Cc1cccc(C=O)c1**

| ion formed | atom | proton affinity (kJ/mol) |
| --- | --- | --- |
| C[SH+]CC=Cc1cccc(C=O)c1 | S | 848.1 |
| CSCC=Cc1cccc(C=[OH+])c1 | O | 843.3 |

**C#CC(N)C(=O)OCC=C**

| ion formed | atom | proton affinity (kJ/mol) |
| --- | --- | --- |
| C#CC([NH3+])C(=O)OCC=C | N | 909.4 |
| C#CC(N)C(=[OH+])OCC=C | O | 877.2 |

**C=CC(O)OCC=CC(=C)C**

| ion formed | atom | proton affinity (kJ/mol) |
| --- | --- | --- |
| C=CC(O)[OH+]CC=CC(=C)C | O | 842.6 |

**O=C1CC1C(F)F**

| ion formed | atom | proton affinity (kJ/mol) |
| --- | --- | --- |
| [OH+]=C1CC1C(F)F | O | 751.3 |